Enthalpies of isomers, calculated (gas phase, 298.15 K, ±0.2 kcal/mol):

C10H19NO2:

isomer: ΔH relative to the lowest isomer listed (kcal/mol)
- CCO[C@H]1CCCCC[C@@H]1/C=N/O: 0.0
- CCO[C@H]1CCCCC[C@H]1/C=N/O: 0.3
- CCO[C@H]1CCCCC[C@H]1/C=N\O: 0.6
- CCO[C@H]1CCCCC[C@@H]1/C=N\O: 0.8

C9H13F3O3:

- O=C(O)[C@H]1CCCC[C@@H](C(F)(F)F)CO1: 0.0
- O=C(O)[C@H]1CCCC[C@H](C(F)(F)F)CO1: 1.1